Vibrations, calculated (gas phase, harmonic)

**C[S@](=O)/C=C/OCN, C4H9NO2S**

Harmonic vibrations (cm^-1): 59, 75, 119, 132, 223, 253, 274, 290, 363, 382, 417, 447, 592, 702, 786, 802, 878, 936, 952, 954, 980, 986, 1108, 1195, 1212, 1256, 1260, 1331, 1356, 1398, 1423, 1455, 1473, 1528, 1657, 1682, 3043, 3050, 3108, 3150, 3158, 3189, 3196, 3539, 3630
Zero-point energy: 358.9 kJ/mol
Entropy at 298.15 K (vibrations below 60 cm^-1 counted as 60): 407.5 J/(mol K)
Rotational constants (GHz): 4.782, 0.653, 0.637

**C[S@](=O)/C=C\OCOC(F)(F)F, C5H7F3O3S**

Harmonic vibrations (cm^-1): 16, 29, 37, 59, 105, 130, 213, 231, 240, 305, 330, 348, 399, 445, 480, 533, 603, 626, 658, 684, 704, 719, 795, 859, 914, 954, 971, 996, 1072, 1112, 1139, 1164, 1210, 1238, 1265, 1320, 1327, 1356, 1375, 1457, 1459, 1471, 1529, 1686, 3046, 3092, 3157, 3160, 3172, 3176, 3217
Zero-point energy: 338.4 kJ/mol
Entropy at 298.15 K (vibrations below 60 cm^-1 counted as 60): 475.5 J/(mol K)
Rotational constants (GHz): 1.874, 0.362, 0.334

**C[S@](=O)/C=C/OC[SiH3], C4H10O2SSi**

Harmonic vibrations (cm^-1): 50, 76, 99, 127, 156, 197, 210, 241, 299, 337, 387, 474, 536, 550, 603, 694, 763, 785, 842, 888, 937, 950, 959, 962, 974, 990, 991, 1114, 1206, 1237, 1244, 1317, 1328, 1346, 1453, 1470, 1481, 1661, 2257, 2273, 2278, 3002, 3041, 3050, 3149, 3158, 3208, 3214
Zero-point energy: 350.3 kJ/mol
Entropy at 298.15 K (vibrations below 60 cm^-1 counted as 60): 429.5 J/(mol K)
Rotational constants (GHz): 4.709, 0.479, 0.455

**C[S@](=O)/C=C/OCc1ccc(Cl)cc1, C10H11ClO2S**

Harmonic vibrations (cm^-1): 24, 31, 43, 88, 131, 149, 169, 232, 238, 265, 292, 330, 341, 361, 391, 413, 453, 488, 513, 573, 640, 680, 692, 720, 766, 815, 831, 840, 848, 949, 962, 973, 984, 988, 990, 1034, 1046, 1114, 1120, 1124, 1188, 1195, 1224, 1252, 1292, 1313, 1328, 1333, 1345, 1396, 1440, 1452, 1468, 1502, 1532, 1624, 1649, 1667, 3032, 3041, 3107, 3147, 3158, 3171, 3195, 3209, 3212, 3213, 3214
Zero-point energy: 499.7 kJ/mol
Entropy at 298.15 K (vibrations below 60 cm^-1 counted as 60): 497.4 J/(mol K)
Rotational constants (GHz): 0.856, 0.276, 0.232